## Calculated enthalpies of isomers of C6H3F4NO (gas phase, 298.15 K, machine-learned potential, ±2 kJ/mol)

isomer: relative enthalpy (kJ/mol)
- Fc1ccncc1OC(F)(F)F: 0
- Fc1cnccc1OC(F)(F)F: 4